Geometry and vibrations (calculated, gas phase, Å, at the energy minimum):

N#Cc1ccc(CC(=O)/N=C\Br)cc1, C10H7BrN2O

21
N#Cc1ccc(CC(=O)/N=C\Br)cc1
C -0.38 -0.61 1.37
C 0.48 -1.69 1.33
N 3.30 -3.61 0.54
H -1.60 1.78 1.63
H 1.38 1.58 -0.52
N -1.57 1.72 -1.70
H 0.24 -2.61 1.84
H -1.32 -0.68 1.91
H -0.54 2.66 0.52
Br -1.55 -1.06 -2.19
C -1.34 0.80 -2.51
H 2.93 -0.34 -0.60
C 1.13 0.67 -0.01
C -2.08 1.52 -0.40
O -3.25 1.29 -0.21
C 2.57 -2.71 0.57
H -0.97 1.00 -3.52
C -0.07 0.58 0.70
C 1.68 -1.59 0.61
C -1.05 1.72 0.69
C 2.00 -0.41 -0.05

Frequencies (harmonic, cm-1): 22, 32, 53, 69, 103, 128, 144, 228, 276, 324, 383, 407, 416, 445, 473, 548, 558, 609, 655, 672, 685, 733, 775, 820, 843, 855, 870, 899, 963, 977, 991, 1042, 1109, 1138, 1200, 1217, 1227, 1241, 1312, 1317, 1325, 1349, 1445, 1477, 1547, 1613, 1660, 1704, 1786, 2281, 3070, 3138, 3185, 3188, 3188, 3211, 3212
Zero-point energy: 389.6 kJ/mol
Entropy at 298.15 K (vibrations below 60 cm^-1 counted as 60): 483.2 J/(mol K)
Rotational constants (GHz): 0.820, 0.376, 0.303

N#Cc1ccc(CC(=O)/N=C\C(=O)O)cc1, C11H8N2O3

24
N#Cc1ccc(CC(=O)/N=C\C(=O)O)cc1
O 2.35 -2.96 0.35
O 3.08 1.40 1.46
C -1.39 -0.19 -1.77
O 2.47 -0.90 -0.55
C 1.95 1.07 1.21
C 1.44 -1.20 1.59
C 1.04 1.86 0.29
H 2.81 -3.19 -0.48
H -3.38 0.51 0.88
C -0.25 0.48 -1.37
N -4.66 -1.44 -1.70
H -1.34 1.70 1.60
N 1.34 0.02 1.92
H 1.00 -1.97 2.21
C -1.35 1.17 0.65
H 0.64 0.46 -1.99
C -0.21 1.16 -0.15
C -2.50 0.51 0.26
H 0.80 2.78 0.83
H -1.42 -0.72 -2.71
C -3.71 -0.88 -1.37
C -2.52 -0.18 -0.96
H 1.66 2.15 -0.56
C 2.15 -1.64 0.34

Frequencies (harmonic, cm-1): 19, 34, 54, 60, 103, 126, 140, 150, 212, 288, 288, 322, 355, 409, 438, 470, 508, 544, 548, 568, 589, 652, 656, 710, 720, 747, 768, 785, 848, 857, 876, 914, 952, 954, 978, 992, 1042, 1128, 1173, 1183, 1200, 1209, 1220, 1234, 1318, 1324, 1338, 1350, 1426, 1445, 1459, 1549, 1612, 1661, 1727, 1777, 1818, 2280, 3059, 3124, 3160, 3186, 3195, 3210, 3211, 3766
Zero-point energy: 454.7 kJ/mol
Entropy at 298.15 K (vibrations below 60 cm^-1 counted as 60): 504.4 J/(mol K)
Rotational constants (GHz): 0.911, 0.341, 0.289